**Bond lengths and angles, computed (isolated molecules, atoms numbered as in the SMILES, hydrogens last)**

C=C(CO/C=C/O)c1ccc(F)cc1

bond: length (Å)
C1=C2: 1.338
C2-C3: 1.501
C3-O4: 1.422
O4-C5: 1.364
C5=C6: 1.335
C6-O7: 1.372
C2-C8: 1.480
C8:C9: 1.398
C9:C10: 1.390
C10:C11: 1.381
C11-F12: 1.343
C11:C13: 1.383
C13:C14: 1.388
C14:C8: 1.399

angle: value (degrees)
C1-C2-C3: 119.0
C1-C2-C8: 122.9
C3-C2-C8: 118.1
C2-C3-O4: 108.8
C3-O4-C5: 115.1
O4-C5-C6: 127.1
C5-C6-O7: 124.0
C2-C8-C9: 120.9
C2-C8-C14: 120.9
C9-C8-C14: 118.3
C8-C9-C10: 121.1
C9-C10-C11: 118.7
C10-C11-F12: 119.0
C10-C11-C13: 122.1

C=C(CO/C=C\O)c1ccc(F)cc1

bond: length (Å)
C1=C2: 1.337
C2-C3: 1.506
C3-O4: 1.423
O4-C5: 1.378
C5=C6: 1.333
C6-O7: 1.356
C2-C8: 1.478
C8:C9: 1.397
C9:C10: 1.388
C10:C11: 1.383
C11-F12: 1.342
C11:C13: 1.383
C13:C14: 1.390
C14:C8: 1.398

angle: value (degrees)
C1-C2-C3: 120.2
C1-C2-C8: 122.6
C3-C2-C8: 117.2
C2-C3-O4: 112.5
C3-O4-C5: 113.2
O4-C5-C6: 119.4
C5-C6-O7: 124.3
C2-C8-C9: 120.6
C2-C8-C14: 121.0
C9-C8-C14: 118.4
C8-C9-C10: 121.3
C9-C10-C11: 118.5
C10-C11-F12: 118.9
C10-C11-C13: 122.1

CN(C)[C@@H]1CCCC[C@H]1c1ccccc1

bond: length (Å)
C1-N2: 1.449
N2-C3: 1.449
N2-C4: 1.462
C4-C5: 1.533
C5-C6: 1.525
C6-C7: 1.523
C7-C8: 1.524
C8-C9: 1.534
C9-C10: 1.507
C10:C11: 1.392
C11:C12: 1.392
C12:C13: 1.389
C13:C14: 1.392
C14:C15: 1.389
C9-C4: 1.536
C15:C10: 1.396

angle: value (degrees)
C1-N2-C3: 110.6
C1-N2-C4: 112.6
C3-N2-C4: 114.8
N2-C4-C5: 115.4
N2-C4-C9: 111.5
C5-C4-C9: 109.8
C4-C5-C6: 111.1
C5-C6-C7: 110.7
C6-C7-C8: 110.9
C7-C8-C9: 111.9
C8-C9-C10: 111.2
C8-C9-C4: 109.7
C10-C9-C4: 112.8
C9-C10-C11: 120.5

COC(=O)c1nc(CO)c[nH]1

bond: length (Å)
C1-O2: 1.434
O2-C3: 1.326
C3=O4: 1.211
C3-C5: 1.471
C5:N6: 1.316
N6:C7: 1.370
C7-C8: 1.492
C8-O9: 1.415
C7:C10: 1.374
C10:N11: 1.366
N11:C5: 1.356

angle: value (degrees)
C1-O2-C3: 114.3
O2-C3-O4: 125.1
O2-C3-C5: 113.1
O4-C3-C5: 121.8
C3-C5-N6: 129.3
C3-C5-N11: 118.9
N6-C5-N11: 111.8
C5-N6-C7: 105.3
N6-C7-C8: 119.3
N6-C7-C10: 110.2
C8-C7-C10: 130.5
C7-C8-O9: 111.2
C7-C10-N11: 105.5
C10-N11-C5: 107.2

N#C[C@@](N)(F)CB(O)O

bond: length (Å)
N1#C2: 1.155
C2-C3: 1.482
C3-N4: 1.428
C3-F5: 1.398
C3-C6: 1.513
C6-B7: 1.591
B7-O8: 1.358
B7-O9: 1.355

angle: value (degrees)
N1-C2-C3: 179.1
C2-C3-N4: 108.4
C2-C3-F5: 105.6
C2-C3-C6: 111.5
N4-C3-F5: 110.9
N4-C3-C6: 111.6
F5-C3-C6: 108.7
C3-C6-B7: 115.5
C6-B7-O8: 116.8
C6-B7-O9: 123.2
O8-B7-O9: 120.0

C1N[C@@H]2NCOC[C@@H]2N1

bond: length (Å)
C1-N2: 1.484
N2-C3: 1.456
C3-N4: 1.465
N4-C5: 1.430
C5-O6: 1.424
O6-C7: 1.415
C7-C8: 1.515
C8-N9: 1.461
N9-C1: 1.450
C8-C3: 1.543

angle: value (degrees)
N2-C1-N9: 106.6
C1-N2-C3: 107.6
N2-C3-N4: 108.5
N2-C3-C8: 103.7
N4-C3-C8: 112.9
C3-N4-C5: 113.9
N4-C5-O6: 114.1
C5-O6-C7: 109.2
O6-C7-C8: 111.4
C7-C8-N9: 112.8
C7-C8-C3: 113.8
N9-C8-C3: 103.9
C8-N9-C1: 103.4